## Conformers of CC(=O)c1cccc(/C=C\CC2CC2)c1, computed (gas phase, atoms numbered as in the SMILES, hydrogens last, from a machine-learned potential, ±0.1 kcal/mol)

conformer	shape	relative energy (kcal/mol)
1	C1-C2-C4-C5 2°; C7-C8-C9-C10 -140°; C9-C10-C11-C12 -111°; C10-C11-C12-C13 -82°	0.00
2	C1-C2-C4-C5 -3°; C7-C8-C9-C10 -144°; C9-C10-C11-C12 137°; C10-C11-C12-C13 -153°	0.15
3	C1-C2-C4-C5 178°; C7-C8-C9-C10 139°; C9-C10-C11-C12 -133°; C10-C11-C12-C13 152°	0.19
4	C1-C2-C4-C5 -179°; C7-C8-C9-C10 -38°; C9-C10-C11-C12 -138°; C10-C11-C12-C13 -82°	0.23
5	C1-C2-C4-C5 180°; C7-C8-C9-C10 43°; C9-C10-C11-C12 -112°; C10-C11-C12-C13 -84°	0.30